Computed proton affinities (gas phase, 298.15 K, ±0.4 kcal/mol)

CC#CC1C=N1:

ion formed	atom	proton affinity (kcal/mol)
CC#CC1C=[NH+]1	N	196.0

CC(=O)C1C=N1:

ion formed	atom	proton affinity (kcal/mol)
CC(=[OH+])C1C=N1	O	197.9
CC(=O)C1C=[NH+]1	N	190.1

CC(=O)CC1C=N1:

ion formed	atom	proton affinity (kcal/mol)
CC(=[OH+])CC1C=N1	O	204.4

CC(=O)OC1C=N1:

ion formed	atom	proton affinity (kcal/mol)
CC(=[OH+])OC1C=N1	O	197.8
CC(=O)OC1C=[NH+]1	N	193.7
CC(=O)[OH+]C1C=N1	O	176.4